## Computed reaction enthalpies from bond strengths (gas phase, 298.15 K, bond dissociation enthalpies in kJ/mol, from a machine-learned potential, ±2 kJ/mol)

CC(=O)C=CC(Br)C=O + Cl (hydrogen chloride) → CC(=O)C=CC(Cl)Br + C=O (formaldehyde); broken C-C in CC(=O)C=CC(Br)C=O 266.3, Cl-H in Cl (hydrogen chloride) 431.1; formed C-Cl in CC(=O)C=CC(Cl)Br 261.7, C-H in C=O (formaldehyde) 368.5; ΔH 697.4 - 630.2 = 67.2 kJ/mol

N#Cc1ccc(C(=O)CC(=O)CF)cc1 + [H][H] (hydrogen) → O=CCC(=O)CF + N#Cc1ccccc1 (benzonitrile); broken C-C in N#Cc1ccc(C(=O)CC(=O)CF)cc1 409.7, H-H in [H][H] (hydrogen) 435.4; formed C-H in O=CCC(=O)CF 374.8, C-H in N#Cc1ccccc1 (benzonitrile) 473.4; ΔH 845.1 - 848.2 = -3.1 kJ/mol

CC(=O)C=[N+]=[N-] + ClCl (chlorine) → Cl (hydrogen chloride) + [N-]=[N+]=CC(=O)CCl; broken H-C in CC(=O)C=[N+]=[N-] 401.6, Cl-Cl in ClCl (chlorine) 242.0; formed H-Cl in Cl (hydrogen chloride) 431.1, C-Cl in [N-]=[N+]=CC(=O)CCl 324.0; ΔH 643.6 - 755.1 = -111.5 kJ/mol

CC(C)CC(=O)C=CCC1CC1 + ClCl (chlorine) → CC(C)CC(=O)C=CC(Cl)C1CC1 + Cl (hydrogen chloride); broken C-H in CC(C)CC(=O)C=CCC1CC1 335.3, Cl-Cl in ClCl (chlorine) 242.0; formed C-Cl in CC(C)CC(=O)C=CC(Cl)C1CC1 271.9, H-Cl in Cl (hydrogen chloride) 431.1; ΔH 577.3 - 703.0 = -125.7 kJ/mol